## Geometry and vibrations (calculated, isolated molecules, Å, at the energy minimum)

### CC(C)C[P@@](CF)[C@@H]1NCO[C@H]1OC(F)(F)F, C9H16F4NO2P

33
C9H16F4NO2P
N 1.36 1.60 0.23
C -2.10 -2.05 -2.25
H 1.98 0.87 -0.11
C 1.09 -1.62 0.15
C -0.53 1.35 4.39
C -0.79 -1.33 -2.55
C 2.00 2.28 1.32
H 1.49 3.22 1.53
H 0.16 -0.35 -4.24
H -0.65 1.69 0.82
P -0.44 -0.60 0.17
C -0.55 -0.14 -1.62
H -2.13 -2.44 -1.23
H -2.94 -1.36 -2.35
F -1.46 2.13 4.90
C 0.58 0.87 2.36
H -1.59 -0.14 -4.17
F 0.60 1.54 5.07
H 0.03 -2.04 -2.43
C -0.77 -0.84 -4.00
H -0.91 -1.68 -4.69
F -0.89 0.08 4.60
F 2.12 -1.13 -0.67
C 0.19 0.99 0.86
H 0.36 0.39 -1.91
H 0.84 -2.62 -0.21
H 0.59 -0.14 2.77
H -1.38 0.56 -1.70
H 1.49 -1.71 1.16
H -2.25 -2.88 -2.94
H 3.06 2.43 1.16
O -0.41 1.63 3.08
O 1.84 1.41 2.47

Frequencies (harmonic, cm-1): 18, 21, 33, 37, 65, 74, 98, 137, 148, 173, 188, 192, 209, 231, 250, 271, 315, 351, 365, 374, 416, 425, 445, 463, 535, 605, 650, 680, 688, 691, 723, 762, 804, 836, 841, 874, 892, 916, 930, 934, 974, 979, 1004, 1010, 1039, 1053, 1082, 1104, 1130, 1138, 1187, 1202, 1206, 1232, 1242, 1257, 1263, 1272, 1290, 1306, 1322, 1343, 1349, 1368, 1376, 1396, 1408, 1425, 1426, 1460, 1473, 1493, 1500, 1504, 1511, 1515, 1534, 3018, 3027, 3028, 3033, 3048, 3055, 3058, 3096, 3100, 3105, 3110, 3112, 3114, 3115, 3162, 3531
Zero-point energy: 686.3 kJ/mol
Entropy at 298.15 K (vibrations below 60 cm^-1 counted as 60): 582.8 J/(mol K)
Rotational constants (GHz): 0.779, 0.202, 0.184

### CC(C)C[P@@](CF)[C@H]1NCO[C@@H]1OC(F)(F)F, C9H16F4NO2P

33
C9H16F4NO2P
H -3.12 -2.04 1.55
H 3.11 -2.98 -0.52
H -3.96 0.47 3.12
F 0.02 2.41 0.09
H 3.60 -1.41 0.21
O 2.82 -1.33 -1.71
H -3.22 -1.35 -0.07
H -0.13 1.83 -1.83
H 1.61 0.35 0.42
H -2.57 -0.54 3.55
H -2.93 0.94 0.91
H -0.54 0.66 1.77
C -2.89 0.32 2.95
O 2.79 1.00 -1.45
H 0.92 -2.39 -0.28
H -0.79 -1.08 1.70
H -4.47 -0.99 1.12
C 2.02 -0.21 -1.61
C -1.10 -0.13 1.26
F 2.11 2.03 -3.30
H -1.66 1.98 -0.94
C -3.40 -1.15 0.98
C 2.86 -1.93 -0.40
F 3.87 0.81 -3.40
C 3.16 1.60 -2.59
C -0.62 1.64 -0.88
C -2.61 0.06 1.47
P -0.60 -0.17 -0.51
H -2.36 1.20 3.31
N 1.55 -1.73 0.16
H 1.42 -0.12 -2.51
C 1.22 -0.38 -0.29
F 3.90 2.65 -2.28

Frequencies (harmonic, cm-1): 23, 26, 31, 39, 58, 78, 86, 108, 155, 162, 185, 193, 216, 231, 246, 278, 318, 358, 363, 365, 406, 426, 444, 447, 530, 605, 649, 678, 686, 696, 721, 760, 802, 836, 860, 890, 892, 916, 933, 939, 976, 977, 1012, 1032, 1036, 1062, 1080, 1096, 1126, 1138, 1174, 1193, 1201, 1225, 1241, 1258, 1265, 1269, 1294, 1312, 1321, 1347, 1354, 1364, 1375, 1394, 1406, 1423, 1425, 1462, 1478, 1488, 1495, 1500, 1510, 1517, 1533, 3008, 3027, 3029, 3033, 3055, 3062, 3068, 3088, 3096, 3100, 3105, 3113, 3114, 3116, 3163, 3474
Zero-point energy: 685.7 kJ/mol
Entropy at 298.15 K (vibrations below 60 cm^-1 counted as 60): 585.8 J/(mol K)
Rotational constants (GHz): 0.763, 0.221, 0.190

### CC(C)C[P@@](CF)[C@H]1NCO[C@H]1OC(F)(F)F, C9H16F4NO2P

33
C9H16F4NO2P
C 1.99 -2.04 0.43
H 1.08 -3.56 -0.79
F -2.19 3.51 1.89
H -2.69 0.72 -3.15
H 3.40 -2.52 -1.13
F 1.42 1.71 1.40
C 3.41 -2.30 -0.06
O -2.31 1.62 0.72
C -0.49 1.13 -0.81
C 0.49 0.75 1.81
N -0.87 0.51 -2.09
C 1.13 -3.29 0.26
H 2.05 -1.80 1.50
F -3.94 3.15 0.70
F -3.56 1.95 2.45
H -0.32 1.27 2.33
C -1.66 2.09 -0.48
H -2.80 -0.04 -1.52
H 1.18 -1.12 -1.34
H 2.11 -0.01 -0.33
C 1.39 -0.84 -0.30
O -2.52 2.01 -1.56
H 4.05 -1.43 0.09
H 1.56 -4.13 0.81
H 0.11 -3.13 0.62
H 0.43 1.70 -0.92
C -2.30 0.71 -2.14
C -2.99 2.54 1.41
H -1.36 3.12 -0.33
H 3.86 -3.15 0.46
P -0.20 -0.25 0.42
H 0.99 0.08 2.51
H -0.45 1.04 -2.84

Frequencies (harmonic, cm-1): 22, 28, 37, 49, 56, 61, 93, 109, 139, 175, 183, 200, 229, 231, 248, 276, 324, 338, 375, 397, 410, 429, 438, 462, 538, 606, 649, 678, 689, 703, 730, 765, 811, 824, 844, 886, 893, 900, 932, 932, 972, 976, 979, 1008, 1018, 1053, 1078, 1100, 1120, 1134, 1154, 1200, 1202, 1227, 1240, 1250, 1264, 1266, 1284, 1304, 1337, 1341, 1343, 1363, 1374, 1395, 1406, 1419, 1422, 1468, 1472, 1479, 1495, 1500, 1510, 1517, 1532, 3007, 3026, 3027, 3030, 3063, 3064, 3082, 3096, 3099, 3104, 3111, 3118, 3130, 3134, 3167, 3522
Zero-point energy: 685.9 kJ/mol
Entropy at 298.15 K (vibrations below 60 cm^-1 counted as 60): 585.6 J/(mol K)
Rotational constants (GHz): 0.718, 0.235, 0.208

### CC(C)C[P@@](CF)c1ccc([C@@](O)(B(O)O)[C@@H]2CNCOC2)nc1, C15H25BFN2O4P

49
C15H25BFN2O4P
H 2.57 -2.61 2.05
C -3.09 0.15 1.82
H -5.23 1.03 2.93
C -1.86 1.74 0.26
H 3.56 0.81 -1.32
C 1.29 -1.11 -0.12
H 4.77 -2.36 0.33
O -1.63 2.62 1.37
H -6.26 -0.29 2.33
H -1.75 3.52 1.05
C 0.24 -0.96 -1.02
C 3.91 0.05 -2.02
O -1.98 1.97 -2.32
N -5.60 1.07 0.91
H 0.18 -1.61 -1.89
H -4.57 2.30 -0.42
C -0.70 0.77 0.16
H -2.90 0.84 2.65
H -1.70 1.04 -2.21
F 3.22 -4.34 1.27
H 3.99 -0.83 0.68
C -3.15 0.93 0.51
H -3.25 0.21 -0.31
H 0.30 1.41 1.94
H 3.02 -0.43 -2.44
B -2.01 2.56 -1.10
H 5.92 -2.76 -1.83
N -0.73 -0.06 -0.90
H -5.85 0.43 0.16
H 4.44 0.54 -2.83
C 4.13 -1.59 -0.09
C 2.34 -3.27 1.21
C 5.25 -2.05 -2.31
H -2.29 4.35 -1.82
O -4.29 -0.57 2.05
P 2.52 -2.43 -0.43
C 4.80 -0.98 -1.33
C -4.40 1.82 0.54
H 5.69 -0.46 -0.97
H 5.77 -1.61 -3.16
O -2.21 3.90 -0.97
H 4.39 -2.61 -2.70
C -5.39 0.32 2.11
H -4.25 2.61 1.28
H 2.11 -0.28 1.70
H -2.29 -0.59 1.80
C 0.32 0.72 1.11
C 1.32 -0.23 0.97
H 1.32 -3.65 1.32

Frequencies (harmonic, cm-1): 15, 21, 37, 48, 57, 68, 76, 80, 92, 98, 118, 133, 150, 164, 191, 212, 236, 238, 255, 268, 271, 276, 285, 308, 332, 347, 355, 372, 380, 395, 404, 417, 448, 468, 481, 508, 515, 525, 546, 573, 610, 648, 653, 686, 740, 753, 768, 794, 802, 814, 829, 838, 871, 888, 894, 912, 925, 931, 956, 967, 978, 992, 994, 1008, 1012, 1019, 1041, 1047, 1059, 1076, 1090, 1106, 1116, 1129, 1140, 1150, 1166, 1186, 1211, 1214, 1238, 1241, 1244, 1247, 1266, 1278, 1298, 1317, 1334, 1337, 1341, 1359, 1365, 1367, 1371, 1378, 1386, 1408, 1409, 1416, 1421, 1423, 1454, 1461, 1483, 1490, 1490, 1501, 1502, 1503, 1505, 1512, 1514, 1515, 1590, 1631, 3005, 3006, 3015, 3023, 3027, 3032, 3037, 3038, 3047, 3075, 3090, 3094, 3101, 3108, 3108, 3109, 3112, 3134, 3166, 3172, 3228, 3516, 3586, 3813, 3855
Zero-point energy: 1069.9 kJ/mol
Entropy at 298.15 K (vibrations below 60 cm^-1 counted as 60): 707.9 J/(mol K)
Rotational constants (GHz): 0.393, 0.105, 0.090

### CC(C)C[P@@](CF)c1ccc([C@](O)(B(O)O)[C@@H]2CNCOC2)nc1, C15H25BFN2O4P

49
C15H25BFN2O4P
H 1.94 2.20 -3.11
C -0.70 3.58 -0.80
H -2.88 4.92 -1.84
P -0.32 2.46 -2.21
O 1.91 -2.78 1.45
H -2.05 5.60 0.51
C -1.16 -2.58 1.89
C 1.02 0.85 -0.24
H -1.72 4.76 -3.15
H -1.03 -3.62 0.02
H -1.23 -1.56 1.52
H -0.32 5.74 0.82
N -0.58 -2.56 3.23
H 0.21 -3.85 4.65
H -1.16 -5.32 1.74
H -1.09 -0.28 -2.60
C 1.42 3.00 -2.59
C -0.33 -3.88 3.71
H 0.06 3.47 -0.02
C -1.92 5.28 -2.22
O 0.90 -4.00 -1.95
F 1.39 4.12 -3.41
O 2.68 -4.53 -0.54
H 1.99 -0.46 1.17
N -0.15 -1.47 -1.22
H 0.20 -3.33 -2.03
H 0.28 -2.03 3.22
C 1.31 -0.37 0.34
H -1.14 6.95 -0.17
H -1.64 3.23 -0.37
H -2.02 6.34 -2.44
C -1.10 5.88 0.07
H 0.12 5.38 -1.62
C 0.14 0.93 -1.32
C 0.70 -1.52 -0.18
H 3.04 -4.26 0.31
H -1.28 -4.40 3.84
C -0.41 -0.28 -1.76
H 0.43 -5.50 0.97
C -0.83 5.06 -1.18
H 1.98 3.26 -1.69
H 1.47 1.75 0.16
O 0.48 -4.68 2.83
C -0.19 -4.84 1.57
H 1.69 -3.47 2.10
B 1.53 -3.84 -0.77
C -0.40 -3.48 0.90
H -2.18 -2.97 1.99
C 0.94 -2.89 0.39

Frequencies (harmonic, cm-1): 14, 20, 28, 45, 57, 64, 85, 86, 88, 97, 113, 125, 153, 164, 188, 216, 227, 238, 251, 262, 277, 291, 306, 330, 338, 358, 364, 383, 403, 413, 423, 434, 469, 482, 504, 509, 556, 581, 612, 626, 648, 653, 719, 721, 747, 759, 762, 784, 796, 809, 834, 841, 860, 885, 896, 900, 916, 935, 956, 970, 974, 978, 980, 990, 999, 1007, 1039, 1044, 1054, 1079, 1087, 1099, 1119, 1132, 1132, 1138, 1154, 1190, 1201, 1206, 1240, 1241, 1249, 1253, 1256, 1273, 1297, 1304, 1320, 1337, 1354, 1364, 1367, 1371, 1373, 1381, 1385, 1404, 1407, 1412, 1424, 1447, 1454, 1480, 1482, 1488, 1492, 1499, 1503, 1507, 1510, 1513, 1514, 1517, 1590, 1630, 3008, 3011, 3024, 3025, 3027, 3030, 3034, 3039, 3066, 3067, 3098, 3103, 3104, 3104, 3105, 3110, 3120, 3144, 3168, 3175, 3226, 3534, 3628, 3697, 3806
Zero-point energy: 1072.3 kJ/mol
Entropy at 298.15 K (vibrations below 60 cm^-1 counted as 60): 702.4 J/(mol K)
Rotational constants (GHz): 0.439, 0.095, 0.085

### CC(C)C[P@@](CF)c1ccc([C@](O)(B(O)O)[C@H]2CNCOC2)nc1, C15H25BFN2O4P

49
C15H25BFN2O4P
H -5.59 0.18 -2.49
H -6.11 -0.74 -3.89
C -0.55 1.97 -0.59
C -5.39 -0.71 -3.08
H 4.39 2.16 2.67
H -3.41 -0.71 0.36
C -0.57 -0.40 -0.43
C -2.92 -0.71 -2.52
H -1.93 -0.77 -2.96
H 4.78 1.56 -0.21
N 2.66 -1.22 3.28
O 4.60 0.18 3.08
C 1.29 0.92 0.30
H -3.83 0.18 -4.23
H 0.87 -0.33 2.69
O 3.58 -1.27 0.43
C 2.65 1.11 0.96
O 3.14 2.41 0.58
H 1.54 0.26 4.20
H -3.05 -1.59 -1.88
P -2.92 0.85 -1.51
H -3.48 0.99 0.86
H -2.75 -1.93 -4.96
H -4.47 -1.95 -5.34
H 2.36 2.91 0.30
H 4.62 -1.73 3.74
C 1.80 -0.05 3.18
H -1.04 -1.36 -0.59
C -3.74 0.29 0.07
N 0.67 2.05 -0.05
C 2.47 1.16 2.50
H 3.84 -0.56 4.84
C -3.97 -0.72 -3.63
C -1.23 0.78 -0.80
B 3.76 0.09 0.41
H -5.56 -1.57 -2.44
H 1.84 2.04 2.69
F -5.12 0.27 -0.06
H 4.33 -1.71 0.03
H 2.79 -1.63 2.37
H -1.00 2.92 -0.87
H -3.87 -2.85 -3.96
H 1.23 -1.23 0.39
C 0.70 -0.33 0.12
O 4.85 0.60 -0.21
C -3.75 -1.93 -4.53
C 3.82 1.37 3.17
H 3.68 1.64 4.22
C 3.96 -0.87 3.80

Frequencies (harmonic, cm-1): 14, 23, 30, 41, 61, 66, 72, 85, 93, 102, 118, 140, 159, 176, 183, 224, 227, 238, 242, 272, 290, 309, 316, 332, 345, 364, 368, 382, 404, 410, 418, 423, 461, 472, 506, 511, 530, 552, 573, 586, 617, 650, 656, 711, 716, 751, 759, 781, 786, 806, 843, 844, 856, 894, 897, 914, 920, 931, 942, 965, 978, 979, 980, 1005, 1012, 1034, 1042, 1048, 1053, 1069, 1077, 1090, 1102, 1122, 1134, 1141, 1165, 1192, 1202, 1211, 1240, 1244, 1245, 1253, 1257, 1271, 1294, 1311, 1323, 1338, 1349, 1357, 1363, 1365, 1372, 1377, 1388, 1400, 1408, 1416, 1426, 1436, 1452, 1453, 1478, 1491, 1493, 1500, 1503, 1509, 1510, 1516, 1516, 1539, 1588, 1631, 2988, 3004, 3005, 3018, 3024, 3026, 3031, 3032, 3033, 3066, 3099, 3101, 3102, 3105, 3111, 3122, 3131, 3135, 3170, 3180, 3222, 3548, 3633, 3769, 3844
Zero-point energy: 1071.3 kJ/mol
Entropy at 298.15 K (vibrations below 60 cm^-1 counted as 60): 700.9 J/(mol K)
Rotational constants (GHz): 0.478, 0.091, 0.088